# Calculated conformers (isolated molecules, atoms numbered as in the SMILES, hydrogens last, from a machine-learned potential, ±0.4 kJ/mol)

## CC(=O)N[C@@]1(NO)C[C@H]2C[C@@H](OC(F)(F)F)[C@@H](C)[C@@H]2[C@@H](S)S1

conformer  shape                                                                                                                                                                                                                                   ΔE (kJ/mol)
1          C1-C2-N4-C5 -173°; C2-N4-C5-N6 -44°; N4-C5-N6-O7 81°; C5-N6-O7-H28 -60°; C10-C11-O12-C13 -99°; N4 on C5 equatorial; N6 on C5 axial; C10 on C9 equatorial; C17 on C19 equatorial; S21 on C20 equatorial; hydrogen bond O7-H···O3 1.73 Å  0.0
2          C1-C2-N4-C5 -172°; C2-N4-C5-N6 -172°; N4-C5-N6-O7 -45°; C5-N6-O7-H28 -96°; C10-C11-O12-C13 -95°; N4 on C5 equatorial; N6 on C5 axial; C10 on C9 equatorial; C17 on C19 equatorial; S21 on C20 equatorial                                11.6
3          C1-C2-N4-C5 180°; C2-N4-C5-N6 -47°; N4-C5-N6-O7 99°; C5-N6-O7-H28 -81°; C10-C11-O12-C13 -97°; N4 on C5 equatorial; N6 on C5 axial; C10 on C9 equatorial; C17 on C19 equatorial; S21 on C20 equatorial; hydrogen bond O7-H···O3 1.84 Å   13.4
4          C1-C2-N4-C5 170°; C2-N4-C5-N6 49°; N4-C5-N6-O7 -84°; C5-N6-O7-H28 56°; C10-C11-O12-C13 -97°; N4 on C5 equatorial; N6 on C5 axial; C10 on C9 equatorial; C17 on C19 equatorial; S21 on C20 equatorial; hydrogen bond O7-H···O3 1.76 Å    13.5
5          C1-C2-N4-C5 169°; C2-N4-C5-N6 -48°; N4-C5-N6-O7 -47°; C5-N6-O7-H28 -107°; C10-C11-O12-C13 33°; N4 on C5 equatorial; N6 on C5 axial; C10 on C9 equatorial; C17 on C19 equatorial; S21 on C20 equatorial; hydrogen bond N6-H···O3 2.20 Å  20.9

## CC(=O)N[C@@]1(NO)NC[C@@H](Cl)[C@@H](OCc2cccnc2O)N1

conformer  shape                                                                                                                                                                                                                                            ΔE (kJ/mol)
1          C1-C2-N4-C5 -176°; C2-N4-C5-N6 -74°; N4-C5-N6-O7 -68°; C5-N6-O7-H28 114°; C10-C12-O13-C14 -136°; N4 on C5 axial; N6 on C5 equatorial; Cl11 on C10 equatorial; O13 on C12 axial; hydrogen bond N4-H···O13 2.26 Å; hydrogen bond N8-H···O3 2.10 Å  0.0
2          C1-C2-N4-C5 178°; C2-N4-C5-N6 53°; N4-C5-N6-O7 -80°; C5-N6-O7-H28 47°; C10-C12-O13-C14 -163°; N4 on C5 equatorial; N6 on C5 axial; Cl11 on C10 axial; O13 on C12 equatorial; hydrogen bond O7-H···O3 1.74 Å                                      16.5
3          C1-C2-N4-C5 176°; C2-N4-C5-N6 54°; N4-C5-N6-O7 -83°; C5-N6-O7-H28 46°; C10-C12-O13-C14 -155°; N4 on C5 equatorial; N6 on C5 axial; Cl11 on C10 axial; O13 on C12 equatorial; hydrogen bond O7-H···O3 1.77 Å                                      24.6
4          C1-C2-N4-C5 179°; C2-N4-C5-N6 57°; N4-C5-N6-O7 59°; C5-N6-O7-H28 137°; C10-C12-O13-C14 64°; hydrogen bond N6-H···O3 2.14 Å; hydrogen bond N22-H···O3 2.27 Å                                                                                      29.7
5          C1-C2-N4-C5 -173°; C2-N4-C5-N6 -81°; N4-C5-N6-O7 -166°; C5-N6-O7-H28 -97°; C10-C12-O13-C14 -179°; hydrogen bond N8-H···O3 2.14 Å; hydrogen bond N22-H···O7 2.23 Å                                                                                34.3

## CC(=O)N[C@@]1(NO)NC[C@@H](Cl)[C@H](OCc2cccnc2O)N1

conformer  shape                                                                                                                                                                                                                                  ΔE (kJ/mol)
1          C1-C2-N4-C5 -175°; C2-N4-C5-N6 -74°; N4-C5-N6-O7 -71°; C5-N6-O7-H28 118°; C10-C12-O13-C14 92°; hydrogen bond N6-H···O13 2.29 Å; hydrogen bond N8-H···O3 2.09 Å                                                                         0.0
2          C1-C2-N4-C5 -175°; C2-N4-C5-N6 -16°; N4-C5-N6-O7 -59°; C5-N6-O7-H28 82°; C10-C12-O13-C14 103°; N4 on C5 equatorial; N6 on C5 axial; Cl11 on C10 axial; O13 on C12 axial; hydrogen bond O7-H···O3 1.93 Å                                3.1
3          C1-C2-N4-C5 165°; C2-N4-C5-N6 171°; N4-C5-N6-O7 54°; C5-N6-O7-H28 133°; C10-C12-O13-C14 169°; hydrogen bond N22-H···O3 1.99 Å                                                                                                          9.9
4          C1-C2-N4-C5 177°; C2-N4-C5-N6 67°; N4-C5-N6-O7 -174°; C5-N6-O7-H28 46°; C10-C12-O13-C14 77°; hydrogen bond N6-H···O3 2.29 Å; hydrogen bond O7-H···N22 2.14 Å; hydrogen bond N22-H···O3 2.19 Å                                          10.1
5          C1-C2-N4-C5 -27°; C2-N4-C5-N6 32°; N4-C5-N6-O7 71°; C5-N6-O7-H28 30°; C10-C12-O13-C14 160°; N4 on C5 equatorial; N6 on C5 axial; Cl11 on C10 axial; O13 on C12 axial; hydrogen bond N6-H···O13 2.27 Å; hydrogen bond O7-H···N8 2.02 Å  11.6

## CC(=O)N[C@@]1(NO)S[C@@H](NN)[C@@]2(Cl)CC[C@@H]12

conformer  shape                                                                                                                          ΔE (kJ/mol)
1          C1-C2-N4-C5 -169°; C2-N4-C5-N6 57°; N4-C5-N6-O7 48°; C5-N6-O7-H22 113°; S8-C9-N10-N11 -76°; hydrogen bond N6-H···O3 2.29 Å     0.0
2          C1-C2-N4-C5 -170°; C2-N4-C5-N6 57°; N4-C5-N6-O7 49°; C5-N6-O7-H22 107°; S8-C9-N10-N11 -73°; hydrogen bond N6-H···O3 2.28 Å     1.9
3          C1-C2-N4-C5 -170°; C2-N4-C5-N6 -19°; N4-C5-N6-O7 -56°; C5-N6-O7-H22 79°; S8-C9-N10-N11 -68°; hydrogen bond O7-H···O3 1.89 Å    4.8
4          C1-C2-N4-C5 -180°; C2-N4-C5-N6 42°; N4-C5-N6-O7 57°; C5-N6-O7-H22 125°; S8-C9-N10-N11 38°; hydrogen bond N6-H···O3 2.03 Å      11.1
5          C1-C2-N4-C5 -178°; C2-N4-C5-N6 65°; N4-C5-N6-O7 -174°; C5-N6-O7-H22 -116°; S8-C9-N10-N11 -70°; hydrogen bond N6-H···O3 2.22 Å  15.2

## CC(=O)N[C@@]1(NO)S[C@@H](NN)[C@]2(Cl)CC[C@@H]12

conformer  shape                                                                                                                          ΔE (kJ/mol)
1          C1-C2-N4-C5 -173°; C2-N4-C5-N6 -59°; N4-C5-N6-O7 -55°; C5-N6-O7-H22 -129°; S8-C9-N10-N11 -66°; hydrogen bond N6-H···O3 2.13 Å  0.0
2          C1-C2-N4-C5 174°; C2-N4-C5-N6 55°; N4-C5-N6-O7 -98°; C5-N6-O7-H22 76°; S8-C9-N10-N11 179°; hydrogen bond O7-H···O3 1.80 Å      2.1
3          C1-C2-N4-C5 177°; C2-N4-C5-N6 59°; N4-C5-N6-O7 55°; C5-N6-O7-H22 117°; S8-C9-N10-N11 45°; hydrogen bond N6-H···O3 2.14 Å       3.4

## CC(=O)N[C@@]1(NS(=O)(=O)c2ncncn2)CSCN1

conformer  shape                                                                                                                                                         ΔE (kJ/mol)
1          C1-C2-N4-C5 179°; C2-N4-C5-N6 -55°; N4-C5-N6-S7 -158°; C5-N6-S7-O8 172°; N6-S7-C10-N11 -34°; hydrogen bond N6-H···O3 2.08 Å; hydrogen bond N19-H···O9 2.02 Å  0.0
2          C1-C2-N4-C5 164°; C2-N4-C5-N6 -51°; N4-C5-N6-S7 -58°; C5-N6-S7-O8 154°; N6-S7-C10-N11 4°; hydrogen bond N19-H···N11 2.24 Å                                    6.1
3          C1-C2-N4-C5 -166°; C2-N4-C5-N6 57°; N4-C5-N6-S7 70°; C5-N6-S7-O8 -17°; N6-S7-C10-N11 -112°; hydrogen bond N19-H···O3 2.19 Å                                   7.2
4          C1-C2-N4-C5 172°; C2-N4-C5-N6 64°; N4-C5-N6-S7 73°; C5-N6-S7-O8 52°; N6-S7-C10-N11 -70°; hydrogen bond N6-H···O3 2.27 Å; hydrogen bond N19-H···O3 2.27 Å      12.5